**Enthalpies of isomers, computed (gas phase, 298.15 K, ±0.3 kcal/mol)**

**C5H9N3**

| isomer | ΔH relative to the lowest isomer listed (kcal/mol) |
| --- | --- |
| C/N=C(\N)CCC#N | 4.2 |
| CN(C)C/N=C/C#N | 33.6 |
| N#CC/N=C/CCN | 21.0 |
| CC(C)c1cnn[nH]1 | 17.2 |
| C=C(C)[C@H]1CN=NN1 | 43.6 |
| CCc1nnc(C)[nH]1 | 0.0 |
| CNc1[nH]cnc1C | 2.9 |
| N#CN1CC[C@H](N)C1 | 15.5 |
| CN(C)c1ccn[nH]1 | 21.4 |
| N#C[C@H]1NCC[C@@H]1N | 10.4 |
| CN(C)c1cn[nH]c1 | 24.0 |
| CCn1ccc(N)n1 | 7.4 |

**C16H20N4OS2**

| isomer | ΔH relative to the lowest isomer listed (kcal/mol) |
| --- | --- |
| C[C@H]1CC[C@H](NC(=O)c2scc3cnncc23)[C@@H]2CNCS[C@H]21 | 10.0 |
| C[C@H]1CC[C@H](NC(=O)c2scc3cnncc23)[C@H]2CNCS[C@H]21 | 0.0 |
| C[C@H]1CC[C@H](NC(=O)c2scc3cnncc23)[C@@H]2CNCS[C@@H]21 | 4.1 |
| C[C@H]1CC[C@H](NC(=O)c2scc3cnncc23)[C@H]2CNCS[C@@H]21 | 1.4 |

**C9H17N3O**

| isomer | ΔH relative to the lowest isomer listed (kcal/mol) |
| --- | --- |
| NC(=O)[C@H]1CN[C@H]2NCCCC[C@@H]21 | 1.0 |
| NC(=O)[C@H]1CN[C@@H]2NCCCC[C@H]21 | 3.2 |
| NC(=O)[C@H]1CN[C@H]2NCCCC[C@H]21 | 1.9 |
| NC(=O)[C@H]1CN[C@@H]2NCCCC[C@@H]21 | 0.0 |

**C8H14O4S2**

| isomer | ΔH relative to the lowest isomer listed (kcal/mol) |
| --- | --- |
| CS(=O)(=O)[C@]12CCS[C@]1(CO)CCO2 | 18.7 |
| CS(=O)(=O)[C@]12CCS[C@@]1(CO)CCO2 | 0.0 |

**C5H8O3**

| isomer | ΔH relative to the lowest isomer listed (kcal/mol) |
| --- | --- |
| O=C1CC[C@H](CO)O1 | 0.0 |
| OOC/C=C/[C@H]1CO1 | 113.0 |

**C9H16O2S**

| isomer | ΔH relative to the lowest isomer listed (kcal/mol) |
| --- | --- |
| CCO[C@H]1CC[C@H](C)[C@H](C=O)S1 | 1.2 |
| CCO[C@H]1CC[C@@H](C)[C@H](C=O)S1 | 1.4 |
| CCO[C@H]1CC[C@@H](C)[C@@H](C=O)S1 | 0.0 |
| CCO[C@H]1CC[C@H](C)[C@@H](C=O)S1 | 2.7 |

**C13H26FN2OPS**

| isomer | ΔH relative to the lowest isomer listed (kcal/mol) |
| --- | --- |
| CN(C)[C@]12CC[C@H](CCO)S[C@@H]1NC[C@]2(F)P(C)C | 4.3 |
| CN(C)[C@]12CC[C@@H](CCO)S[C@H]1NC[C@@]2(F)P(C)C | 0.8 |
| CN(C)[C@]12CC[C@H](CCO)S[C@H]1NC[C@]2(F)P(C)C | 0.0 |
| CN(C)[C@]12CC[C@@H](CCO)S[C@H]1NC[C@]2(F)P(C)C | 2.0 |

**C9H10O2**

| isomer | ΔH relative to the lowest isomer listed (kcal/mol) |
| --- | --- |
| C#CCC(=O)/C=C(\O)CC=C | 0.0 |
| C#CCC(=O)/C=C(/O)CC=C | 9.4 |